Conformers, computed (isolated molecules, atoms numbered as in the SMILES, hydrogens last, machine-learned potential, ±0.4 kJ/mol)

**O=[N+]([O-])c1ccc(B(O)O)[nH]1**

conformer,shape,ΔE (kJ/mol)
1,O1-N2-C4-C5 180°; C6-C7-B8-O9 179°; C7-B8-O9-H14 -180°; C7-B8-O10-H15 0°,0.00
2,O1-N2-C4-C5 179°; C6-C7-B8-O9 180°; C7-B8-O9-H14 -180°; C7-B8-O10-H15 180°,9.55
3,O1-N2-C4-C5 -180°; C6-C7-B8-O9 -180°; C7-B8-O9-H14 0°; C7-B8-O10-H15 -180°,12.56

**C#Cc1cn[nH]c1NS(=O)(=O)CC1(S(=O)(=O)CC=O)CC1**

conformer,shape,ΔE (kJ/mol)
1,N6-C7-N8-S9 36°; C7-N8-S9-O10 -42°; N8-S9-C12-C13 50°; S9-C12-C13-S14 81°; C12-C13-S14-O15 168°; hydrogen bond N6-H···O10 2.14 Å; hydrogen bond N8-H···O19 2.01 Å,0.00
2,N6-C7-N8-S9 39°; C7-N8-S9-O10 -45°; N8-S9-C12-C13 82°; S9-C12-C13-S14 -73°; C12-C13-S14-O15 60°; hydrogen bond N6-H···O10 2.13 Å; hydrogen bond N8-H···O15 2.02 Å,2.74
3,N6-C7-N8-S9 23°; C7-N8-S9-O10 -38°; N8-S9-C12-C13 73°; S9-C12-C13-S14 -112°; C12-C13-S14-O15 -174°; hydrogen bond N6-H···O10 2.08 Å; hydrogen bond N8-H···O19 1.95 Å,7.74
4,N6-C7-N8-S9 43°; C7-N8-S9-O10 -176°; N8-S9-C12-C13 38°; S9-C12-C13-S14 49°; C12-C13-S14-O15 -65°; hydrogen bond N6-H···O11 2.20 Å; hydrogen bond N8-H···O15 1.99 Å,11.54

**O[C@H]([SiH3])Cc1ccc(F)cc1**

conformer,shape,ΔE (kJ/mol)
1,H12-O1-C2-Si3 180°; O1-C2-C4-C5 -60°; C2-C4-C5-C6 95°,0.00
2,H12-O1-C2-Si3 64°; O1-C2-C4-C5 65°; C2-C4-C5-C6 -85°,3.11
3,H12-O1-C2-Si3 -57°; O1-C2-C4-C5 -178°; C2-C4-C5-C6 -102°,5.83
4,H12-O1-C2-Si3 -179°; O1-C2-C4-C5 -180°; C2-C4-C5-C6 -103°,6.54
5,H12-O1-C2-Si3 -57°; O1-C2-C4-C5 72°; C2-C4-C5-C6 -73°,7.36

**COC(=O)c1ccc2nc(N(C)C)[nH]c2c1**

conformer,shape,ΔE (kJ/mol)
1,C1-O2-C3-O4 0°; O2-C3-C5-C6 0°; N9-C10-N11-C12 16°,0.00
2,C1-O2-C3-O4 0°; O2-C3-C5-C6 180°; N9-C10-N11-C12 158°,1.42

**C[S@](=O)[C@H]1C=C1c1ccco1**

conformer,shape,ΔE (kJ/mol)
1,C1-S2-C4-C5 -149°; C5-C6-C7-C8 -173°,0.00
2,C1-S2-C4-C5 -153°; C5-C6-C7-C8 0°,0.43

**C[S@](=O)[C@@H]1C=C1c1ccco1**

conformer,shape,ΔE (kJ/mol)
1,C1-S2-C4-C5 -102°; C5-C6-C7-C8 -171°,0.00
2,C1-S2-C4-C5 145°; C5-C6-C7-C8 -2°,2.35
3,C1-S2-C4-C5 -84°; C5-C6-C7-C8 -1°,10.46